# Electron affinities of radicals (computed, gas phase, 298.15 K, ±2 kJ/mol)

radical: anion | electron affinity (kJ/mol)
N#Cc1nc(C[NH])c[nH]1: N#Cc1nc(C[NH-])c[nH]1 | 122.7
N#Cc1nc([NH])c[nH]1: N#Cc1nc([NH-])c[nH]1 | 169.2
N#Cc1nc(C[O])c[nH]1: N#Cc1nc(C[O-])c[nH]1 | 229.5
N#Cc1nc([S])c[nH]1: N#Cc1nc([S-])c[nH]1 | 247.2
N#CC1=NC(N)=C[N]1: N#Cc1nc(N)c[n-]1 | 269.1
N#Cc1c[nH]c([S])n1: N#Cc1c[nH]c([S-])n1 | 294.2
N#CC1=NC(C2CC2)=C[N]1: N#Cc1nc(C2CC2)c[n-]1 | 306.5
N#CC1=C[N]C(S)=N1: N#Cc1c[n-]c(S)n1 | 329.4
N#CC1=NC(S)=C[N]1: N#Cc1nc(S)c[n-]1 | 330.2
N#CC1=NC(Cc2ccccc2)=C[N]1: N#Cc1nc(Cc2ccccc2)c[n-]1 | 333.5
N#CC1=NC(c2ccccc2)=C[N]1: N#Cc1nc(-c2ccccc2)c[n-]1 | 333.9
NC(=O)C1=C[N]C(Br)=N1: NC(=O)c1c[n-]c(Br)n1 | 335.3
N#CC1=NC(CN)=C[N]1: N#Cc1nc(CN)c[n-]1 | 336.7
N#CC1=NC(CO)=C[N]1: N#Cc1nc(CO)c[n-]1 | 349.7
N#CC1=NC(Cl)=C[N]1: N#Cc1nc(Cl)c[n-]1 | 360.1
N#CC1=NC(Br)=C[N]1: N#Cc1nc(Br)c[n-]1 | 364.2
N#CC1=NC(C=O)=C[N]1: N#Cc1nc(C=O)c[n-]1 | 401.0